Calculated forces (±0.2 kcal/mol/Å), one bond to hydrogen stretched or pressed. Atoms in the order of the SMILES, hydrogens last

molecule,bond,relaxed length (Å),length (Å),"force on H, away from its neighbour (kcal/mol/Å)",energy above the relaxed shape (kcal/mol)
C#CCC[C@](O)(C#N)CC(C)=O,C9–H19,1.094,1.313,-89.4,12.0
CCc1ncccc1-c1ccc(C#N)cc1,C1–H17,1.090,1.003,85.6,3.4
C=C[C@H](C=O)/C=C/CCO,C6–H16,1.085,1.194,-62.8,3.8
C/C(O)=C\[S@](C)=O,C1–H8,1.088,0.958,148.1,8.5
CS[C@H](COc1ccccc1)OC(C)=O,C14–H27,1.087,1.000,87.1,3.5
C=C[C@H](CC)[S@@](C)=O,C7–H20,1.088,1.196,-62.5,3.8